## Computed bond dissociation enthalpies of CN(C)c1ccc(CN)nc1 (isolated molecules, 298.15 K, ±0.02 eV)

| bond | radicals formed | bond dissociation enthalpy (eV) |
| --- | --- | --- |
| C-H | CN(C)c1c[c]c(CN)nc1 + hydrogen atom ([H]) | 4.864 |
| C-H | CN(C)c1[c]cc(CN)nc1 + hydrogen atom ([H]) | 4.796 |
| C-H | CN(C)c1[c]nc(CN)cc1 + hydrogen atom ([H]) | 4.517 |
| N-H | CN(C)c1ccc(C[NH])nc1 + hydrogen atom ([H]) | 4.325 |
| C-N | C[N]C + NCc1cc[c]cn1 | 4.112 |
| C-C | CN(C)c1cc[c]nc1 + [CH2]N | 4.034 |
| C-H | [CH2]N(C)c1ccc(CN)nc1 + hydrogen atom ([H]) | 3.912 |
| C-H | CN(C)c1ccc([CH]N)nc1 + hydrogen atom ([H]) | 3.368 |
| C-N | [CH2]c1ccc(N(C)C)cn1 + amino radical ([NH2]) | 3.192 |
| C-N | methyl radical ([CH3]) + C[N]c1ccc(CN)nc1 | 3.034 |